Reaction energies, calculated (isolated molecules, 298.15 K, ±3 kJ/mol)

{"reaction": "O=CCNC(=O)C(Cl)CCO + methane, C ⇌ CCC(Cl)C(=O)NCC=O + methanol, CO", "type": "exchange of groups with methane", "delta_h_kj_per_mol": 24}
{"reaction": "O=CCNC(=O)C(Cl)CCO + methanol, CO ⇌ COC(O)CNC(=O)C(Cl)CCO", "type": "addition of methanol to the carbonyl group", "delta_h_kj_per_mol": -63}
{"reaction": "C=Cc1ccnc(OC(C)=O)n1 + chlorine, ClCl ⇌ C=Cc1nc(OC(C)=O)ncc1Cl + hydrogen chloride, Cl", "type": "chlorination of the aromatic ring", "delta_h_kj_per_mol": -112}
{"reaction": "C=Cc1ccnc(OC(C)=O)n1 + nitric acid, O[N+](=O)[O-] ⇌ C=Cc1cc([N+](=O)[O-])nc(OC(C)=O)n1 + water, O", "type": "nitration of the aromatic ring with nitric acid", "delta_h_kj_per_mol": -109}
{"reaction": "FC(F)(F)CCC(CBr)c1ccccc1 + chlorine, ClCl ⇌ FC(F)(F)CCC(CBr)c1ccccc1Cl + hydrogen chloride, Cl", "type": "chlorination of the aromatic ring", "delta_h_kj_per_mol": -120}
{"reaction": "FC(F)(F)CCC(CBr)c1ccccc1 + methane, C ⇌ CC(F)(F)F + CCC(CBr)c1ccccc1", "type": "exchange of groups with methane", "delta_h_kj_per_mol": 9}